Geometry and vibrations, calculated (isolated molecules, Å, at the energy minimum):

NC(=O)CNC(=O)OCBr, C4H7BrN2O3

Frequencies (harmonic, cm-1): 28, 38, 56, 93, 138, 217, 262, 314, 341, 393, 424, 470, 508, 554, 642, 648, 683, 756, 792, 876, 898, 970, 1032, 1063, 1140, 1171, 1251, 1291, 1300, 1339, 1361, 1411, 1475, 1476, 1566, 1635, 1771, 1792, 3084, 3136, 3163, 3225, 3558, 3659, 3714
Zero-point energy: 79.6 kcal/mol
Entropy at 298.15 K (vibrations below 60 cm^-1 counted as 60): 441.4 J/(mol K)
Rotational constants (GHz): 1.870, 0.418, 0.374

17
NC(=O)CNC(=O)OCBr
H -1.78 1.11 -2.37
Br -2.54 -0.94 2.38
H 2.18 1.41 -1.21
O -0.12 -1.43 -0.09
C 0.16 1.44 -1.86
N -0.96 0.69 -1.96
C 1.32 0.75 -1.14
H -0.48 -1.69 3.53
C -0.70 -1.56 2.48
N 1.04 0.50 0.26
H -0.65 -2.47 1.91
O 0.27 2.57 -2.31
C 0.33 -0.58 0.64
H -1.01 -0.22 -1.55
H 1.54 -0.19 -1.62
H 1.22 1.20 0.94
O 0.18 -0.59 2.00

NC(=O)CNC(=O)OCC1CC1, C7H12N2O3

Frequencies (harmonic, cm-1): 28, 40, 45, 82, 95, 142, 215, 241, 268, 314, 360, 378, 396, 440, 460, 534, 572, 664, 691, 760, 784, 795, 816, 853, 886, 904, 937, 954, 1016, 1036, 1045, 1059, 1084, 1139, 1146, 1177, 1206, 1222, 1230, 1261, 1310, 1322, 1361, 1386, 1412, 1442, 1474, 1477, 1498, 1521, 1566, 1632, 1756, 1771, 3079, 3080, 3136, 3148, 3154, 3158, 3175, 3236, 3250, 3545, 3668, 3710
Zero-point energy: 125.1 kcal/mol
Entropy at 298.15 K (vibrations below 60 cm^-1 counted as 60): 467.3 J/(mol K)
Rotational constants (GHz): 1.869, 0.476, 0.420

24
NC(=O)CNC(=O)OCC1CC1
H 2.02 0.29 0.96
C -0.77 0.40 -3.39
H -2.22 0.98 -1.83
N 2.13 0.92 1.73
O 1.52 1.43 3.86
O 0.79 -1.15 0.17
C -0.27 -0.90 0.71
H 0.83 0.47 -1.86
H -0.00 2.07 -2.15
H -0.58 -1.62 -1.62
O -1.46 -0.86 0.09
C -1.43 -1.00 -1.35
H 2.61 1.80 1.63
C 0.71 -0.63 2.93
N -0.42 -0.65 2.03
H -0.38 -0.52 -3.81
H 1.38 -1.45 2.66
H 0.36 -0.77 3.94
H -2.35 -1.53 -1.59
C 1.49 0.68 2.90
H -1.32 -0.34 2.35
C -1.37 0.33 -2.02
H -1.22 1.07 -4.11
C -0.04 0.99 -2.22

NC(=O)CNC(=O)OCC=O, C5H8N2O4

Frequencies (harmonic, cm-1): 49, 64, 82, 94, 125, 174, 244, 284, 311, 342, 394, 443, 478, 525, 554, 614, 655, 686, 744, 767, 824, 866, 879, 912, 1052, 1100, 1105, 1118, 1201, 1257, 1296, 1303, 1368, 1394, 1395, 1407, 1454, 1463, 1566, 1642, 1768, 1789, 1808, 2962, 3061, 3093, 3120, 3150, 3573, 3650, 3707
Zero-point energy: 91.4 kcal/mol
Entropy at 298.15 K (vibrations below 60 cm^-1 counted as 60): 440.6 J/(mol K)
Rotational constants (GHz): 2.200, 0.691, 0.585

19
NC(=O)CNC(=O)OCC=O
C -0.81 -2.34 1.02
C 0.28 -0.31 0.97
N 1.35 0.31 0.43
O -1.54 -1.29 -1.01
H 0.78 2.19 1.07
H -0.49 1.79 -2.55
H -1.29 -2.08 1.96
H -0.35 0.54 -1.38
C 0.76 2.27 -1.05
C -1.78 -2.05 -0.10
O 0.40 -1.66 0.84
O 1.00 3.40 -1.40
H -2.74 -2.59 -0.05
H -0.58 -3.41 1.03
N -0.01 1.41 -1.76
H 2.37 2.12 0.32
C 1.35 1.74 0.26
H 1.96 -0.26 -0.12
O -0.66 0.22 1.51

NC(=O)CNC(=O)OCF, C4H7FN2O3

Frequencies (harmonic, cm-1): 36, 51, 70, 112, 140, 219, 273, 345, 388, 406, 460, 476, 540, 590, 654, 692, 760, 796, 885, 904, 1029, 1069, 1085, 1143, 1178, 1200, 1258, 1306, 1324, 1361, 1413, 1459, 1476, 1518, 1571, 1636, 1772, 1793, 3083, 3112, 3162, 3188, 3557, 3661, 3712
Zero-point energy: 81.3 kcal/mol
Entropy at 298.15 K (vibrations below 60 cm^-1 counted as 60): 423.5 J/(mol K)
Rotational constants (GHz): 2.937, 0.658, 0.614

17
NC(=O)CNC(=O)OCF
H 1.88 0.53 2.06
N 0.23 -2.13 0.97
C 1.29 -1.41 1.41
H 0.37 -3.10 0.77
O -1.40 0.19 0.13
F -1.46 0.20 -3.00
O -0.36 1.44 -1.47
H -1.48 2.20 -2.93
H 1.57 1.14 -0.20
H 0.13 0.24 2.19
H -2.40 1.31 -1.64
C -0.41 0.73 -0.30
O 2.38 -1.88 1.67
N 0.79 0.76 0.31
C 1.01 0.09 1.57
C -1.51 1.35 -2.26
H -0.63 -1.67 0.71